Enthalpies of homolysis (computed, gas phase, 298.15 K, from a machine-learned potential, ±2 kJ/mol)

COc1nc2ccc(C(C)=O)cc2[nH]1

bond: radicals formed; enthalpy of homolysis (kJ/mol)
C-O: methyl radical, [CH3] + CC(=O)c1ccc2nc([O])[nH]c2c1; 256
C-C: COc1nc2ccc([C]=O)cc2[nH]1 + methyl radical, [CH3]; 355
N-H: COC1=Nc2ccc(C(C)=O)cc2[N]1 + hydrogen atom, [H]; 398
C-H: [CH2]C(=O)c1ccc2nc(OC)[nH]c2c1 + hydrogen atom, [H]; 405
C-C: COc1nc2cc[c]cc2[nH]1 + acetyl radical, C[C]=O; 418
C-H: [CH2]Oc1nc2ccc(C(C)=O)cc2[nH]1 + hydrogen atom, [H]; 418
C-H: COc1nc2c[c]c(C(C)=O)cc2[nH]1 + hydrogen atom, [H]; 469
C-O: methoxy radical, C[O] + CC(=O)c1ccc2n[c][nH]c2c1; 470
C-H: COc1nc2ccc(C(C)=O)[c]c2[nH]1 + hydrogen atom, [H]; 474
C-H: COc1nc2[c]cc(C(C)=O)cc2[nH]1 + hydrogen atom, [H]; 480

COc1nc2ccc(C(C)C)cc2[nH]1

C-O: methyl radical, [CH3] + CC(C)c1ccc2nc([O])[nH]c2c1; 242
C-C: C[CH]c1ccc2nc(OC)[nH]c2c1 + methyl radical, [CH3]; 318
C-H: COc1nc2ccc([C](C)C)cc2[nH]1 + hydrogen atom, [H]; 363
N-H: COC1=Nc2ccc(C(C)C)cc2[N]1 + hydrogen atom, [H]; 387
C-H: [CH2]Oc1nc2ccc(C(C)C)cc2[nH]1 + hydrogen atom, [H]; 417
C-C: COc1nc2cc[c]cc2[nH]1 + isopropyl radical, C[CH]C; 422
C-H: [CH2]C(C)c1ccc2nc(OC)[nH]c2c1 + hydrogen atom, [H]; 424
C-O: methoxy radical, C[O] + CC(C)c1ccc2n[c][nH]c2c1; 466
C-H: COc1nc2c[c]c(C(C)C)cc2[nH]1 + hydrogen atom, [H]; 470
C-H: COc1nc2ccc(C(C)C)[c]c2[nH]1 + hydrogen atom, [H]; 473
C-H: COc1nc2[c]cc(C(C)C)cc2[nH]1 + hydrogen atom, [H]; 478

COc1nc2ccc(C(N)=O)cc2[nH]1

C-O: methyl radical, [CH3] + NC(=O)c1ccc2nc([O])[nH]c2c1; 255
N-H: COC1=Nc2ccc(C(N)=O)cc2[N]1 + hydrogen atom, [H]; 398
C-N: COc1nc2ccc([C]=O)cc2[nH]1 + amino radical, [NH2]; 408
C-H: [CH2]Oc1nc2ccc(C(N)=O)cc2[nH]1 + hydrogen atom, [H]; 418
C-C: COc1nc2cc[c]cc2[nH]1 + N[C]=O; 428
N-H: COc1nc2ccc(C([NH])=O)cc2[nH]1 + hydrogen atom, [H]; 460
C-H: COc1nc2c[c]c(C(N)=O)cc2[nH]1 + hydrogen atom, [H]; 464
C-O: methoxy radical, C[O] + NC(=O)c1ccc2n[c][nH]c2c1; 470
C-H: COc1nc2ccc(C(N)=O)[c]c2[nH]1 + hydrogen atom, [H]; 472
C-H: COc1nc2[c]cc(C(N)=O)cc2[nH]1 + hydrogen atom, [H]; 480

COc1nc2ccc(C3CC3)cc2[nH]1

C-O: methyl radical, [CH3] + [O]c1nc2ccc(C3CC3)cc2[nH]1; 239
N-H: COC1=Nc2ccc(C3CC3)cc2[N]1 + hydrogen atom, [H]; 387
C-H: COc1nc2ccc([C]3CC3)cc2[nH]1 + hydrogen atom, [H]; 406
C-H: [CH2]Oc1nc2ccc(C3CC3)cc2[nH]1 + hydrogen atom, [H]; 416
C-H: COc1nc2ccc(C3[CH]C3)cc2[nH]1 + hydrogen atom, [H]; 452
C-O: methoxy radical, C[O] + [c]1nc2ccc(C3CC3)cc2[nH]1; 466
C-H: COc1nc2c[c]c(C3CC3)cc2[nH]1 + hydrogen atom, [H]; 470
C-C: COc1nc2cc[c]cc2[nH]1 + [CH]1CC1; 471
C-H: COc1nc2ccc(C3CC3)[c]c2[nH]1 + hydrogen atom, [H]; 474
C-H: COc1nc2[c]cc(C3CC3)cc2[nH]1 + hydrogen atom, [H]; 478

COc1nc2ccc(CN)cc2[nH]1

C-O: methyl radical, [CH3] + NCc1ccc2nc([O])[nH]c2c1; 243
C-N: [CH2]c1ccc2nc(OC)[nH]c2c1 + amino radical, [NH2]; 305
C-H: COc1nc2ccc([CH]N)cc2[nH]1 + hydrogen atom, [H]; 339
N-H: COC1=Nc2ccc(CN)cc2[N]1 + hydrogen atom, [H]; 389
C-C: COc1nc2cc[c]cc2[nH]1 + [CH2]N; 400
C-H: [CH2]Oc1nc2ccc(CN)cc2[nH]1 + hydrogen atom, [H]; 417
N-H: COc1nc2ccc(C[NH])cc2[nH]1 + hydrogen atom, [H]; 417
C-O: methoxy radical, C[O] + NCc1ccc2n[c][nH]c2c1; 466
C-H: COc1nc2c[c]c(CN)cc2[nH]1 + hydrogen atom, [H]; 472
C-H: COc1nc2ccc(CN)[c]c2[nH]1 + hydrogen atom, [H]; 475
C-H: COc1nc2[c]cc(CN)cc2[nH]1 + hydrogen atom, [H]; 478

COc1nc2ccc(CO)cc2[nH]1

C-O: methyl radical, [CH3] + [O]c1nc2ccc(CO)cc2[nH]1; 246
C-O: [CH2]c1ccc2nc(OC)[nH]c2c1 + hydroxyl radical, [OH]; 340
C-H: COc1nc2ccc([CH]O)cc2[nH]1 + hydrogen atom, [H]; 349
N-H: COC1=Nc2ccc(CO)cc2[N]1 + hydrogen atom, [H]; 394
C-C: COc1nc2cc[c]cc2[nH]1 + [CH2]O; 417
C-H: [CH2]Oc1nc2ccc(CO)cc2[nH]1 + hydrogen atom, [H]; 417
O-H: COc1nc2ccc(C[O])cc2[nH]1 + hydrogen atom, [H]; 438
C-O: methoxy radical, C[O] + OCc1ccc2n[c][nH]c2c1; 467
C-H: COc1nc2c[c]c(CO)cc2[nH]1 + hydrogen atom, [H]; 473
C-H: COc1nc2ccc(CO)[c]c2[nH]1 + hydrogen atom, [H]; 477
C-H: COc1nc2[c]cc(CO)cc2[nH]1 + hydrogen atom, [H]; 478

COc1nc2ccc(Cc3ccccc3)cc2[nH]1

C-O: methyl radical, [CH3] + [O]c1nc2ccc(Cc3ccccc3)cc2[nH]1; 242
C-H: COc1nc2ccc([CH]c3ccccc3)cc2[nH]1 + hydrogen atom, [H]; 345
C-C: [CH2]c1ccc2nc(OC)[nH]c2c1 + phenyl radical, [c]1ccccc1; 377
C-C: COc1nc2cc[c]cc2[nH]1 + benzyl radical, [CH2]c1ccccc1; 381
N-H: COC1=Nc2ccc(Cc3ccccc3)cc2[N]1 + hydrogen atom, [H]; 387
C-H: [CH2]Oc1nc2ccc(Cc3ccccc3)cc2[nH]1 + hydrogen atom, [H]; 417
C-O: methoxy radical, C[O] + [c]1nc2ccc(Cc3ccccc3)cc2[nH]1; 466
C-H: COc1nc2ccc(Cc3c[c]ccc3)cc2[nH]1 + hydrogen atom, [H]; 470
C-H: COc1nc2ccc(Cc3[c]cccc3)cc2[nH]1 + hydrogen atom, [H]; 471
C-H: COc1nc2ccc(Cc3cc[c]cc3)cc2[nH]1 + hydrogen atom, [H]; 472
C-H: COc1nc2c[c]c(Cc3ccccc3)cc2[nH]1 + hydrogen atom, [H]; 473
C-H: COc1nc2ccc(Cc3ccccc3)[c]c2[nH]1 + hydrogen atom, [H]; 476
C-H: COc1nc2[c]cc(Cc3ccccc3)cc2[nH]1 + hydrogen atom, [H]; 478

COc1nc2ccc(Cl)cc2[nH]1

C-O: methyl radical, [CH3] + [O]c1nc2ccc(Cl)cc2[nH]1; 248
N-H: COC1=Nc2ccc(Cl)cc2[N]1 + hydrogen atom, [H]; 390
C-Cl: COc1nc2cc[c]cc2[nH]1 + chlorine atom, [Cl]; 407
C-H: [CH2]Oc1nc2ccc(Cl)cc2[nH]1 + hydrogen atom, [H]; 418
C-O: methoxy radical, C[O] + Clc1ccc2n[c][nH]c2c1; 469
C-H: COc1nc2[c]cc(Cl)cc2[nH]1 + hydrogen atom, [H]; 480
C-H: COc1nc2c[c]c(Cl)cc2[nH]1 + hydrogen atom, [H]; 480
C-H: COc1nc2ccc(Cl)[c]c2[nH]1 + hydrogen atom, [H]; 482